Computed electron affinities of radicals (gas phase, 298.15 K, ±0.6 kcal/mol):

radical: anion | electron affinity (kcal/mol)
- COC[CH]C(=O)Cc1ccc(C(F)(F)F)cc1: COC[CH-]C(=O)Cc1ccc(C(F)(F)F)cc1 | 58.2
- COCCC(=O)[CH]c1ccc(C(F)(F)F)cc1: COCCC(=O)[CH-]c1ccc(C(F)(F)F)cc1 | 60.0
- COOCC(=O)[CH]C=O: COOCC(=O)[CH-]C=O | 69.2
- COP(=O)([CH]C(=O)CC1CC1)OC: COP(=O)([CH-]C(=O)CC1CC1)OC | 68.4
- COP(=O)(CC(=O)[CH]C1CC1)OC: COP(=O)(CC(=O)[CH-]C1CC1)OC | 46.0
- COP(=O)([CH]C(=O)CCc1ccccc1)OC: COP(=O)([CH-]C(=O)CCc1ccccc1)OC | 69.9
- COP(=O)(CC(=O)[CH]Cc1ccccc1)OC: COP(=O)(CC(=O)[CH-]Cc1ccccc1)OC | 54.0
- COP(=O)([CH]C(=O)CNC(C)=O)OC: COP(=O)([CH-]C(=O)CNC(C)=O)OC | 75.0
- COP(=O)(CC(=O)[CH]NC(C)=O)OC: COP(=O)(CC(=O)[CH-]NC(C)=O)OC | 48.7
- COP(=O)(CC(=O)C[N]C(C)=O)OC: COP(=O)(CC(=O)C[N-]C(C)=O)OC | 75.4
- [CH2]C(=O)NCC(=O)CP(=O)(OC)OC: [CH2-]C(=O)NCC(=O)CP(=O)(OC)OC | 45.7
- COP(=O)(OC)O[CH]C(=O)CBr: COP(=O)(OC)O[CH-]C(=O)CBr | 60.1
- COP(=O)(OC)OCC(=O)[CH]Br: COP(=O)(OC)OCC(=O)[CH-]Br | 59.9
- COP(=O)(OC)O[CH]C(=O)Cc1ccccc1: COP(=O)(OC)O[CH-]C(=O)Cc1ccccc1 | 50.5
- COP(=O)(OC)OCC(=O)[CH]c1ccccc1: COP(=O)(OC)OCC(=O)[CH-]c1ccccc1 | 58.1
- COc1ccc([CH]C(=O)CC2CC2)cc1: COc1ccc([CH-]C(=O)CC2CC2)cc1 | 45.7
- COc1ccc(CC(=O)[CH]C2CC2)cc1: COc1ccc(CC(=O)[CH-]C2CC2)cc1 | 41.2
- COc1ccc([CH]C(=O)CCCO)cc1: COc1ccc([CH-]C(=O)CCCO)cc1 | 55.5
- COc1ccc(CC(=O)[CH]CCO)cc1: COc1ccc(CC(=O)[CH-]CCO)cc1 | 54.7
- COc1ccc([CH]C(=O)C[SiH3])cc1: COc1ccc([CH-]C(=O)C[SiH3])cc1 | 49.8
- COc1ccc(CC(=O)[CH][SiH3])cc1: COc1ccc(CC(=O)[CH-][SiH3])cc1 | 57.8
- CP(C)(=O)[CH]C(=O)CC(F)(F)F: CP(C)(=O)[CH-]C(=O)CC(F)(F)F | 74.5
- CP(C)(=O)CC(=O)[CH]C(F)(F)F: CP(C)(=O)CC(=O)[CH-]C(F)(F)F | 74.8
- CP(C)(=O)[CH]C(=O)CCN: CP(C)(=O)[CH-]C(=O)CCN | 66.1
- CP(C)(=O)CC(=O)[CH]CN: CP(C)(=O)CC(=O)[CH-]CN | 57.0
- CP(C)(=O)CC(=O)CC[NH]: CP(C)(=O)CC(=O)CC[NH-] | 33.4